## Isomers (computed, isolated molecules, 298.15 K)

### C11H20S (±0.2 kcal/mol)

isomer	ΔH relative to the lowest isomer listed (kcal/mol)
C=C[C@@H](S)C[C@@H](C=C)C(C)(C)C	1.6
C=C[C@@H](S)C[C@H](C=C)C(C)(C)C	0.0

### C14H15N3OS (±0.8 kcal/mol)

isomer	ΔH relative to the lowest isomer listed (kcal/mol)
c1cc2ncc(SC[N@@]3[C@@H]4CCOC[C@@H]43)cc2cn1	51.1
NC(=O)c1cccc(SCC2Cc3nc[nH]c3C2)c1	0.0

### C10H15N (±0.2 kcal/mol)

isomer	ΔH relative to the lowest isomer listed (kcal/mol)
C#CC[C@@H](C=C)N/C=C/CC	0.3
C#CC[C@@H](C=C)N/C=C\CC	0.0

### C8H13FO2 (±0.5 kcal/mol)

isomer	ΔH relative to the lowest isomer listed (kcal/mol)
O=C(CCF)[C@@H](O)C1CCC1	34.4
CC(C)[C@@H](O)/C=C/C(=O)CF	31.3
COC(=O)[C@@H]1CCCC[C@H]1F	0.0

### C11H19NO (±0.2 kcal/mol)

isomer	ΔH relative to the lowest isomer listed (kcal/mol)
CC(=O)CCN(C)/C=C\C1CCC1	2.8
CC(=O)CCN(C)/C=C/C1CCC1	0.0

### C11H18O (±0.5 kcal/mol)

isomer	ΔH relative to the lowest isomer listed (kcal/mol)
OCC/C=C(\C1CCC1)C1CC1	46.1
C=C(CC)CO/C=C/C1CCC1	44.4
C=C[C@@H](CC)OC/C=C/C(=C)C	35.8
C=C[C@@H]1C[C@H](C(C)C)CCC1=O	0.0